Vibrations, computed (isolated molecules, harmonic)

**CO[C@]12CO[C@H]3[C@H](Cl)[C@H]([Si](C)(C)C)NC[C@]3(N)[C@@H]1C[C@@H]2[N+](=O)[O-], C14H26ClN3O4Si**

Harmonic vibrations (cm^-1): 22, 34, 44, 58, 68, 95, 101, 122, 137, 141, 143, 147, 156, 161, 168, 181, 190, 203, 215, 222, 231, 249, 254, 278, 284, 288, 304, 319, 347, 352, 368, 415, 450, 461, 498, 525, 561, 589, 594, 628, 639, 652, 684, 700, 703, 719, 729, 745, 756, 770, 780, 792, 820, 843, 867, 869, 883, 896, 898, 910, 947, 959, 980, 990, 998, 1023, 1031, 1059, 1082, 1102, 1111, 1132, 1143, 1151, 1164, 1184, 1188, 1201, 1205, 1214, 1225, 1238, 1250, 1261, 1262, 1283, 1285, 1288, 1292, 1301, 1324, 1336, 1350, 1363, 1376, 1387, 1391, 1408, 1433, 1449, 1457, 1463, 1464, 1470, 1471, 1482, 1483, 1490, 1498, 1498, 1500, 1515, 1526, 1605, 1646, 3021, 3026, 3027, 3027, 3027, 3033, 3039, 3061, 3075, 3100, 3102, 3102, 3106, 3106, 3107, 3115, 3118, 3122, 3129, 3129, 3130, 3147, 3172, 3477, 3531, 3567
Zero-point energy: 1069 kJ/mol
Entropy at 298.15 K (vibrations below 60 cm^-1 counted as 60): 704.2 J/(mol K)
Rotational constants (GHz): 0.503, 0.125, 0.120

**CO[C@]12CO[C@@H]3[C@H](Cl)[C@H]([Si](C)(C)C)NC[C@@]3(N)[C@H]1C[C@@H]2[N+](=O)[O-], C14H26ClN3O4Si**

Harmonic vibrations (cm^-1): 36, 46, 61, 65, 77, 98, 106, 131, 135, 145, 147, 153, 162, 171, 172, 179, 190, 203, 208, 218, 225, 251, 272, 273, 287, 292, 333, 338, 351, 358, 402, 421, 448, 499, 501, 529, 570, 575, 611, 636, 656, 676, 682, 695, 703, 707, 726, 747, 764, 775, 780, 808, 838, 850, 866, 868, 872, 880, 912, 925, 931, 965, 974, 985, 1017, 1034, 1049, 1055, 1084, 1097, 1104, 1144, 1147, 1158, 1177, 1180, 1181, 1189, 1207, 1222, 1236, 1260, 1269, 1276, 1286, 1286, 1292, 1294, 1298, 1302, 1323, 1340, 1342, 1350, 1367, 1387, 1400, 1404, 1419, 1422, 1458, 1463, 1463, 1469, 1472, 1472, 1477, 1481, 1482, 1490, 1497, 1504, 1524, 1610, 1683, 2926, 2960, 2992, 3021, 3025, 3027, 3029, 3030, 3082, 3090, 3092, 3101, 3103, 3104, 3106, 3108, 3117, 3117, 3128, 3130, 3138, 3154, 3161, 3502, 3514, 3588
Zero-point energy: 1070 kJ/mol
Entropy at 298.15 K (vibrations below 60 cm^-1 counted as 60): 696.9 J/(mol K)
Rotational constants (GHz): 0.559, 0.118, 0.109